## Heats of reaction, calculated (isolated molecules, 298.15 K, ±0.7 kcal/mol)

reaction	type	ΔH (kcal/mol)
CC(C)(C)C1CCC(O)C1 ⇌ CC(C)(C)C1C=CCC1 + water (O)	loss of water	8.6
CC(C)(C)C1CCC(O)C1 ⇌ CC(C)(C)C1CCC(=O)C1 + hydrogen ([H][H])	loss of hydrogen from the alcohol	11.7
CC(C)(C)C1CCC(O)C1 ⇌ CC(C)(C)C1CC=CC1 + water (O)	loss of water	8.8
CC(C)(C)C1CCC(O)C1 + methane (C) ⇌ ethane (CC) + CC(C)C1CCC(O)C1	exchange of groups with methane	4.0
CC(C)(C)C1CCC(O)C1 + chlorine (ClCl) ⇌ CC(C)(C)C1(Cl)CCC(O)C1 + hydrogen chloride (Cl)	chlorination of a saturated carbon	-32.4
CC(C)(C)C1CCC(O)C1 + methane (C) ⇌ isobutane (CC(C)C) + CC1CCC(O)C1	exchange of groups with methane	3.8
CC(C)(C)C1CCC(O)C1 + chlorine (ClCl) ⇌ CC(C)(C)C1CC(O)CC1Cl + hydrogen chloride (Cl)	chlorination of a saturated carbon	-31.4
CC(C)(C)C1CCC([N+](=O)[O-])C1 + chlorine (ClCl) ⇌ CC(C)(C)C1(Cl)CCC([N+](=O)[O-])C1 + hydrogen chloride (Cl)	chlorination of a saturated carbon	-32.0
CC(C)(C)C1CCC([N+](=O)[O-])C1 + methane (C) ⇌ isobutane (CC(C)C) + CC1CCC([N+](=O)[O-])C1	exchange of groups with methane	3.5
CC(C)(C)C1CCC([N+](=O)[O-])C1 + methane (C) ⇌ ethane (CC) + CC(C)C1CCC([N+](=O)[O-])C1	exchange of groups with methane	3.8
CC(C)(C)C1CCC([N+](=O)[O-])C1 + chlorine (ClCl) ⇌ CC(C)(CCl)C1CCC([N+](=O)[O-])C1 + hydrogen chloride (Cl)	chlorination of a saturated carbon	-29.4
CC(C)(C)C1CCC([N+](=O)[O-])C1 + 3 hydrogen ([H][H]) ⇌ CC(C)(C)C1CCC(N)C1 + 2 water (O)	reduction of the nitro group with hydrogen	-101.9
CC(C)(C)C1CCC([Si](C)(C)C)C1 + chlorine (ClCl) ⇌ CC(C)(CCl)C1CCC([Si](C)(C)C)C1 + hydrogen chloride (Cl)	chlorination of a saturated carbon	-29.5
CC(C)(C)C1CCC([Si](C)(C)C)C1 + methane (C) ⇌ isobutane (CC(C)C) + CC1CCC([Si](C)(C)C)C1	exchange of groups with methane	3.5
CC(C)(C)C1CCC([Si](C)(C)C)C1 + chlorine (ClCl) ⇌ CC(C)(C)C1CC([Si](C)(C)C)CC1Cl + hydrogen chloride (Cl)	chlorination of a saturated carbon	-32.4